Tautomeric equilibria, computed (isolated molecules, 298.15 K, machine-learned potential, ±0.3 kcal/mol)

tautomer A: tautomer B | ΔH (A to B) (kcal/mol) | ΔG (A to B) (kcal/mol) | B at equilibrium (%)
OC(O)=C1CN1: O=C(O)C1CN1 | -41.2 | -40.1 | >99
OC=C1CN1: O=CC1CN1 | -21.1 | -20.6 | >99
[O-][N+](O)=C1CN1: O=[N+]([O-])C1CN1 | -32.2 | -31.1 | >99